Computed electron affinities of radicals (isolated molecules, 298.15 K, from a machine-learned potential, ±0.5 kcal/mol):

{"radical": "CC(C)C1=C[N]C=N1", "anion": "CC(C)c1c[n-]cn1", "electron_affinity_kcal_per_mol": 58.5}